# Calculated enthalpies of homolysis of Clc1ccc2ccc(Cc3ccccc3)nc2c1 (isolated molecules, 298.15 K, from a machine-learned potential, ±3 kJ/mol)

{"bond": "C-H", "radicals_formed": "Clc1[c]c2nc(Cc3ccccc3)ccc2cc1 + [H]", "enthalpy_of_homolysis_kj_per_mol": 488}
{"bond": "C-H", "radicals_formed": "Clc1[c]cc2ccc(Cc3ccccc3)nc2c1 + [H]", "enthalpy_of_homolysis_kj_per_mol": 480}
{"bond": "C-H", "radicals_formed": "Clc1ccc2c[c]c(Cc3ccccc3)nc2c1 + [H]", "enthalpy_of_homolysis_kj_per_mol": 474}
{"bond": "C-H", "radicals_formed": "Clc1c[c]c2ccc(Cc3ccccc3)nc2c1 + [H]", "enthalpy_of_homolysis_kj_per_mol": 473}
{"bond": "C-H", "radicals_formed": "Clc1ccc2ccc(Cc3cc[c]cc3)nc2c1 + [H]", "enthalpy_of_homolysis_kj_per_mol": 472}
{"bond": "C-H", "radicals_formed": "Clc1ccc2ccc(Cc3[c]cccc3)nc2c1 + [H]", "enthalpy_of_homolysis_kj_per_mol": 471}
{"bond": "C-H", "radicals_formed": "Clc1ccc2ccc(Cc3c[c]ccc3)nc2c1 + [H]", "enthalpy_of_homolysis_kj_per_mol": 471}
{"bond": "C-H", "radicals_formed": "Clc1ccc2[c]cc(Cc3ccccc3)nc2c1 + [H]", "enthalpy_of_homolysis_kj_per_mol": 470}
{"bond": "C-Cl", "radicals_formed": "[Cl] + [c]1ccc2ccc(Cc3ccccc3)nc2c1", "enthalpy_of_homolysis_kj_per_mol": 405}
{"bond": "C-C", "radicals_formed": "[CH2]c1ccc2ccc(Cl)cc2n1 + [c]1ccccc1", "enthalpy_of_homolysis_kj_per_mol": 385}
{"bond": "C-C", "radicals_formed": "Clc1ccc2cc[c]nc2c1 + [CH2]c1ccccc1", "enthalpy_of_homolysis_kj_per_mol": 365}
{"bond": "C-H", "radicals_formed": "Clc1ccc2ccc([CH]c3ccccc3)nc2c1 + [H]", "enthalpy_of_homolysis_kj_per_mol": 342}